**Geometry, computed (isolated molecules, Å, at the energy minimum)**

C=C[C@@H](NC(C)=O)OC(C)=N, C7H12N2O2:

23
C=C[C@@H](NC(C)=O)OC(C)=N C7H12N2O2
C 2.805 -1.354 0.795
H -1.339 1.746 2.539
H 0.413 -1.658 0.090
C 1.974 -0.353 0.028
H -1.088 -0.671 -1.219
H 3.854 -1.160 0.593
H 0.781 1.719 -1.736
C -2.148 1.185 2.075
H -1.023 -0.071 -3.472
C -0.305 0.005 -0.880
H -2.724 0.676 2.843
O -0.870 0.842 0.151
C 0.103 0.919 -1.991
H -0.052 1.397 -4.033
C -0.349 0.741 -3.229
H 2.560 -2.382 0.540
C -1.579 0.204 1.100
H -2.784 1.896 1.552
H 2.628 -1.207 1.860
O 2.370 0.770 -0.212
N -1.696 -1.064 1.098
N 0.748 -0.824 -0.365
H -2.278 -1.356 1.874

Rotational constants (GHz): 1.230, 0.883, 0.631

CSc1cc(C(N)=O)[nH]n1, C5H7N3OS:

17
CSc1cc(C(N)=O)[nH]n1 C5H7N3OS
N 0.253 -0.043 -1.291
H 1.390 3.375 0.529
C 0.392 0.656 0.698
C -0.545 -0.868 -0.588
C -0.487 -0.448 0.726
C 1.944 2.803 1.267
H -0.985 -0.862 1.584
H -2.578 -3.451 -1.036
H 2.306 3.460 2.054
H -2.223 -2.548 0.398
H 0.419 -0.097 -2.281
O -1.083 -2.093 -2.514
N 0.839 0.898 -0.535
H 2.777 2.297 0.790
S 0.866 1.613 2.079
N -2.042 -2.745 -0.566
C -1.245 -1.947 -1.315

Rotational constants (GHz): 3.736, 0.565, 0.492

CC(C)(C)c1ccc(N)[nH]1, C8H14N2:

24
CC(C)(C)c1ccc(N)[nH]1 C8H14N2
C 1.065 -1.449 1.653
H -1.761 2.559 -0.447
H 0.621 -3.469 0.958
H 1.360 -2.020 3.564
H -0.720 -0.272 -2.639
H 1.299 2.006 -0.452
H -0.842 2.077 0.977
C -0.506 0.825 -0.779
H 0.996 0.638 1.579
C -1.392 1.699 0.114
H 1.314 1.058 -1.939
H -0.679 -2.171 -1.043
C 0.683 1.653 -1.279
H -2.246 1.132 0.481
N 1.831 -1.494 2.843
H 2.732 -1.920 2.686
C -0.012 -0.367 -0.007
C 0.532 -2.404 0.825
H -2.190 -0.225 -1.657
N 0.730 -0.224 1.140
H 0.330 2.526 -1.830
H -1.674 1.211 -2.547
C -0.149 -1.719 -0.223
C -1.322 0.351 -1.977

Rotational constants (GHz): 2.659, 0.858, 0.758